Computed bond strengths (gas phase, 298.15 K, ±0.019 eV):

C=C(O)CB(O)O

bond	radicals formed	bond dissociation enthalpy (eV)
B-O	C=C(O)C[B]O + [OH] (hydroxyl radical)	6.591
O-H	C=C(O)CB([O])O + [H] (hydrogen atom)	5.044
C-H	[CH]=C(O)CB(O)O + [H] (hydrogen atom)	4.919
C-O	C=[C]CB(O)O + [OH] (hydroxyl radical)	4.792
C-C	C=[C]O + [CH2]B(O)O	4.361
C-B	[CH2]C(=C)O + O[B]O	4.101
C-H	C=C(O)[CH]B(O)O + [H] (hydrogen atom)	3.615
O-H	C=C([O])CB(O)O + [H] (hydrogen atom)	3.582

C=C(O)CC(=O)O

bond	radicals formed	bond dissociation enthalpy (eV)
C-H	[CH]=C(O)CC(=O)O + [H] (hydrogen atom)	5.000
C-O	C=[C]CC(=O)O + [OH] (hydroxyl radical)	4.829
O-H	C=C(O)CC([O])=O + [H] (hydrogen atom)	4.821
C-O	C=C(O)C[C]=O + [OH] (hydroxyl radical)	4.796
C-C	C=[C]O + [CH2]C(=O)O	4.256
O-H	C=C([O])CC(=O)O + [H] (hydrogen atom)	3.751
C-C	[CH2]C(=C)O + O=[C]O	3.500
C-H	C=C(O)[CH]C(=O)O + [H] (hydrogen atom)	3.409